Deprotonation enthalpy by substituent (calculated, gas phase, 298.15 K, ±0.5 kcal/mol):

| substituent | molecule | product | deprotonation enthalpy (kcal/mol) |
| --- | --- | --- | --- |
| nitro | CC(C)COC[N+](=O)[O-] | CC(C)CO[CH-][N+](=O)[O-] | 356.5 |
| formyl | CC(C)COCC=O | CC(C)CO[CH-]C=O | 363.8 |
| acetyl | CC(=O)COCC(C)C | CC(=O)[CH-]OCC(C)C | 364.5 |
| carboxy | CC(C)COCC(=O)O | CC(C)CO[CH-]C(=O)O | 367.7 |
| methylsulfonyl | CC(C)COCS(C)(=O)=O | CC(C)CO[CH-]S(C)(=O)=O | 368.0 |
| methoxycarbonyl | COC(=O)COCC(C)C | COC(=O)[CH-]OCC(C)C | 369.9 |
| cyano | CC(C)COCC#N | CC(C)CO[CH-]C#N | 372.2 |
| carbamoyl | CC(C)COCC(N)=O | CC(C)CO[CH-]C(N)=O | 375.9 |